Calculated reaction thermochemistry (gas phase, 298.15 K, from a machine-learned potential, ±2 kJ/mol)

reaction	reaction enthalpy (kJ/mol)	ΔG (kJ/mol)
C=CCCCO + hydrogen bromide, Br -> OCCCCCBr	-70	-28
C=CCCCO + chlorine, ClCl -> C=CC(Cl)CCO + hydrogen chloride, Cl	-128	-128
C=CCCCO + methane, C -> 1-butene, C=CCC + ethanol, CCO	13	2
C=CCCCO -> C=CCCC=O + hydrogen, [H][H]	70	32
C=CCCCP(=O)(OC)OC + hydrogen chloride, Cl -> COP(=O)(CCCCCCl)OC	-59	-13
C=CCCCP(=O)(OC)OC + chlorine, ClCl -> C=CCCCP(=O)(OC)OCCl + hydrogen chloride, Cl	-124	-120
C=CCCCP(=O)(OC)OC + hydrogen, [H][H] -> CCCCCP(=O)(OC)OC	-123	-86
C=CCCCP(=O)(OC)OC + hydrogen bromide, Br -> COP(=O)(CCCC(C)Br)OC	-82	-35